## Geometry (calculated, gas phase, Å, at the energy minimum)

46
C13H26FN3O3
H 0.279 1.549 3.773
H -0.244 -0.992 2.194
C -0.186 0.565 3.674
C 3.142 0.194 -4.816
H -0.120 2.098 -0.069
N 0.488 -2.054 -1.473
H 0.727 -4.128 -1.431
O -0.836 -0.086 -1.362
C -1.745 1.326 1.129
H 1.201 -3.342 0.083
H 4.156 0.078 -5.179
C 0.008 -0.949 -0.634
H -2.125 -0.310 3.450
O 2.986 -0.805 -3.797
H 2.606 -1.686 -1.451
C -1.708 0.691 3.605
C 1.765 -1.882 -2.132
C 1.799 -0.807 -3.191
N -2.540 2.057 0.144
O 0.910 -0.040 -3.478
H -2.078 1.027 4.576
H -0.631 -1.413 0.118
H 2.992 1.184 -4.395
C 0.426 -0.178 2.485
H -4.470 2.166 -0.312
H -2.066 1.933 -0.745
H -0.428 0.015 -2.234
H -3.340 1.560 2.517
C 1.135 -0.189 0.067
H 1.631 0.463 -0.655
C -2.252 1.627 2.532
N -3.843 1.465 0.054
H 2.424 0.029 -5.614
F 1.933 1.374 1.582
H 1.371 -0.641 2.774
H 1.877 -0.907 0.433
H -0.080 2.596 1.609
H -3.825 0.689 -0.601
H -0.514 -3.499 -0.350
H 2.009 -2.814 -2.643
C 0.742 0.675 1.264
H -1.847 0.247 0.946
C -0.287 1.751 0.951
H -1.995 2.663 2.768
H 0.068 0.015 4.581
C 0.481 -3.316 -0.748
SMILES: COC(=O)CN(C)[C@H](O)C[C@]1(F)CCCC[C@@H](NN)C1

46
C13H26FN3O3
C -0.826 -0.702 0.958
H 0.297 -0.917 3.278
H -0.048 0.826 3.241
H -3.049 0.441 1.253
H -1.642 -0.731 0.230
H 0.909 -0.138 -3.591
H 1.424 -1.514 -0.923
H 0.982 2.452 -0.896
H 4.544 0.192 -1.566
H 1.454 -1.297 -5.400
C 0.430 0.401 -0.993
C -2.475 0.566 2.173
H -5.932 0.605 4.211
C 0.807 -0.942 -1.612
C -0.495 -0.174 3.315
H 2.757 -2.226 -5.077
N 1.456 -2.169 -3.579
H 1.150 0.125 1.010
H -0.794 -2.561 1.420
O -3.497 -0.377 4.166
H -0.134 1.321 0.827
O -4.321 1.503 3.256
C 1.367 1.542 -1.360
N 1.754 -2.171 -4.973
C -3.460 0.474 3.320
H 2.957 1.396 0.100
C -5.321 1.502 4.281
C 1.489 -0.839 -2.969
F -0.817 0.766 -1.561
H -5.919 2.388 4.105
H -4.856 1.539 5.262
H -2.089 1.597 2.159
C 0.203 0.331 0.510
C 2.834 1.350 -0.984
H 1.287 1.688 -2.438
N -1.447 -0.438 2.245
H -1.006 -0.259 4.271
C 2.960 -0.351 -2.901
H 0.521 -2.547 -3.495
O -0.169 -1.951 1.016
H -0.121 -1.508 -1.715
C 3.463 0.059 -1.518
H 3.110 0.479 -3.596
H 3.584 -1.172 -3.256
H 3.379 2.205 -1.388
H 3.299 -0.759 -0.817
SMILES: COC(=O)CN(C)[C@H](O)C[C@@]1(F)CCCC[C@@H](NN)C1